Bond strengths of O=[N+]([O-])c1ccc2ccc(O)cc2n1 (computed, isolated molecules, 298.15 K, machine-learned potential, ±0.6 kcal/mol)

bond: radicals formed | bond dissociation enthalpy (kcal/mol)
C-O: O=[N+]([O-])c1ccc2cc[c]cc2n1 + hydroxyl radical, [OH] | 113.0
C-H: O=[N+]([O-])c1[c]cc2ccc(O)cc2n1 + hydrogen atom, [H] | 115.6
C-H: O=[N+]([O-])c1c[c]c2ccc(O)cc2n1 + hydrogen atom, [H] | 113.3
C-H: O=[N+]([O-])c1ccc2[c]cc(O)cc2n1 + hydrogen atom, [H] | 113.6
C-H: O=[N+]([O-])c1ccc2c[c]c(O)cc2n1 + hydrogen atom, [H] | 114.7
O-H: [O]c1ccc2ccc([N+](=O)[O-])nc2c1 + hydrogen atom, [H] | 89.7
C-H: O=[N+]([O-])c1ccc2ccc(O)[c]c2n1 + hydrogen atom, [H] | 116.5
C-N: O=[N+][O-] + Oc1ccc2cc[c]nc2c1 | 65.8